## Geometry, computed (isolated molecules, Å, at the energy minimum)

46
C16H29N
H 1.34 -2.25 0.87
N -0.01 -0.21 -0.32
H -0.37 -2.53 -2.81
C 1.68 -1.73 -1.21
H 0.12 0.78 -2.76
H 2.89 0.57 -2.95
H -2.15 -0.26 -0.29
H 3.71 -0.94 -1.31
H 2.69 -0.19 -0.08
C 2.70 -0.60 -1.09
C 1.56 -2.75 -0.08
H 0.31 -4.45 0.39
H -1.60 -3.82 -1.08
H 0.02 -0.80 0.51
C -1.31 0.45 -0.37
H -2.18 3.81 2.25
C 0.36 -1.00 -1.50
H -2.77 1.85 3.38
H -1.16 3.98 3.66
H 1.91 -2.29 -2.12
H 0.22 4.38 1.67
H -1.20 1.68 4.14
C 2.20 0.46 -2.11
H 0.79 -4.34 -1.29
H -1.40 0.94 -1.34
H 2.51 -3.26 0.06
C -0.87 -3.07 -0.78
H -2.46 1.89 0.66
C -1.44 1.50 0.73
H 2.11 1.43 -1.63
H -1.27 -2.58 0.11
C -1.29 0.90 2.13
C -0.12 3.36 1.86
H -0.88 3.37 -0.17
C -1.34 3.36 2.78
C 0.81 -0.03 -2.59
H 0.46 2.26 0.09
C -0.45 2.66 0.54
H -1.88 -0.01 2.23
H 0.90 -0.58 -3.53
C 0.46 -3.75 -0.43
C -1.70 1.92 3.20
H -0.24 0.61 2.27
H 0.70 2.85 2.36
H -1.65 -1.56 -2.12
C -0.70 -2.03 -1.90
SMILES: C1CCC(CN[C@]23CCCC[C@@H]2CCC3)CC1

18
C7H9NO
H -0.13 -3.02 -2.39
H 1.10 0.10 1.60
H -0.85 1.26 -1.36
C 0.17 1.44 -1.04
C 0.16 -2.13 -1.89
H 0.69 2.07 -1.76
C 0.49 -1.12 -1.33
H -0.67 2.33 0.85
H 0.01 -2.10 1.42
C 0.21 1.85 0.45
H -1.69 -2.13 1.59
H 1.94 0.23 -0.68
C 0.38 0.36 0.82
H 1.11 2.41 0.70
C -0.95 -0.32 1.11
C 0.86 0.11 -0.65
N -0.84 -1.59 1.59
O -2.02 0.23 0.96
SMILES: C#C[C@H]1CC[C@H]1C(N)=O

17
C4H7NO4S
C -0.57 -0.74 0.31
H -1.12 -1.01 1.20
H -0.92 2.95 0.46
H 0.48 1.95 0.96
H -0.51 -2.82 -0.51
O -0.32 1.03 -1.56
H 1.25 -1.77 1.04
S -1.09 0.81 -0.37
H -1.11 1.76 1.78
O 2.31 -0.61 -1.49
C -0.60 1.99 0.84
N 1.90 -0.35 -0.38
O -2.52 0.77 -0.42
H -0.14 -1.48 -1.72
O 2.30 0.54 0.35
C -0.18 -1.81 -0.69
C 0.85 -1.22 0.20
SMILES: CS(=O)(=O)[C@H]1C[C@H]1[N+](=O)[O-]

29
C9H18O2
H -0.05 -1.38 2.13
C 1.22 -0.07 -1.57
H 1.63 -0.61 -2.42
H -1.67 -0.49 0.30
H 1.51 -0.93 1.42
C 0.07 -2.15 -0.81
H -1.25 1.01 -0.49
C -1.10 1.21 2.15
H -1.20 0.40 -2.72
C -0.06 0.57 1.22
H 1.00 -0.20 2.93
H -1.66 1.99 1.64
C 0.64 -0.56 1.97
O 0.43 2.67 0.18
H -1.80 0.44 2.49
H 0.43 -2.71 -1.68
O 2.09 1.68 1.30
H 1.95 -0.12 -0.76
H -0.87 -2.60 -0.49
H 1.13 3.32 0.09
H 1.11 0.97 -1.87
C 0.95 1.66 0.91
H -2.04 -1.03 -2.13
H 0.80 -2.29 -0.01
C -0.12 -0.68 -1.17
C -1.06 -0.63 -2.38
H -0.62 1.64 3.03
C -0.82 0.11 -0.05
H -0.66 -1.21 -3.21
SMILES: CC(C)(C)CC(C)(C)C(=O)O

23
C7H11F2NO2
H 2.49 0.61 0.14
C -1.89 0.41 -1.11
H -1.38 -1.20 2.14
N -1.68 -0.24 1.98
F -1.69 1.74 -1.34
H -2.86 0.29 -0.64
H 0.57 0.69 -1.83
C 1.32 -1.20 -1.24
H -1.73 0.21 2.89
C -0.73 0.44 1.12
C 0.76 0.38 1.48
H -1.02 1.49 1.07
C 1.43 0.83 0.19
F -1.93 -0.19 -2.33
H 1.01 1.00 2.34
C 0.62 0.09 -0.92
H 1.30 1.90 0.05
O 1.12 -2.27 -0.72
H -0.94 -1.23 -0.21
H 1.03 -0.66 1.71
H 2.70 -1.88 -2.29
O 2.27 -1.03 -2.18
C -0.77 -0.16 -0.30
SMILES: N[C@H]1CC[C@@H](C(=O)O)[C@@H]1C(F)F

40
C14H23NOS
H -0.00 2.36 0.22
C -0.90 0.38 0.21
H 1.88 -0.60 -2.80
H 1.19 2.88 3.02
H -2.58 0.06 -1.09
C 0.08 -2.60 -2.07
C 1.99 -0.86 0.63
N 1.26 -0.29 1.74
C -0.55 -1.84 -0.91
H 1.91 -1.95 0.69
C 1.12 1.14 1.63
C -2.76 2.63 1.19
H -1.64 -1.86 -1.00
H -3.57 0.65 1.12
C -0.06 -0.39 -0.84
H -0.24 -2.13 -3.01
H -1.88 1.65 -1.22
H 2.04 -3.04 -2.86
H -4.13 1.71 -0.18
C 1.35 1.80 2.98
O 1.74 1.19 3.95
C 1.47 -0.36 -0.71
C 1.60 -2.56 -1.99
S -1.33 2.23 2.21
H -0.31 -2.34 0.04
H 1.69 -0.51 2.63
H -2.50 3.44 0.51
H 1.93 -3.15 -1.12
H -1.18 -0.32 0.99
H -0.28 -3.63 -2.09
C -3.25 1.42 0.41
C 2.11 -1.13 -1.87
C -2.17 0.88 -0.50
H 1.94 1.58 1.03
C -0.21 1.55 0.93
H 1.78 0.68 -0.82
H 3.19 -1.12 -1.76
H 3.07 -0.62 0.67
H -3.51 3.00 1.88
H -0.27 0.06 -1.82
SMILES: O=C[C@H]1NC[C@H]2CCCC[C@H]2[C@@H]2CCCS[C@H]21